Bond dissociation enthalpies, computed (gas phase, 298.15 K, ±0.5 kcal/mol)

CC(=O)CC=CC(=O)O

| bond | radicals formed | bond dissociation enthalpy (kcal/mol) |
| --- | --- | --- |
| C-H | CC(=O)CC=[C]C(=O)O + hydrogen atom ([H]) | 112.5 |
| O-H | CC(=O)CC=CC([O])=O + hydrogen atom ([H]) | 109.8 |
| C-O | CC(=O)CC=C[C]=O + hydroxyl radical ([OH]) | 108.9 |
| C-H | CC(=O)C[C]=CC(=O)O + hydrogen atom ([H]) | 108.8 |
| C-C | [CH]=CCC(C)=O + O=[C]O | 105.2 |
| C-H | [CH2]C(=O)CC=CC(=O)O + hydrogen atom ([H]) | 96.7 |
| C-C | [CH2]C(C)=O + [CH]=CC(=O)O | 96.7 |
| C-C | methyl radical ([CH3]) + O=[C]CC=CC(=O)O | 85.3 |
| C-H | CC(=O)[CH]C=CC(=O)O + hydrogen atom ([H]) | 80.7 |
| C-C | acetyl radical (C[C]=O) + [CH2]C=CC(=O)O | 66.4 |

CC(=O)CC=CC1CC1

| bond | radicals formed | bond dissociation enthalpy (kcal/mol) |
| --- | --- | --- |
| C-C | [CH]=CCC(C)=O + [CH]1CC1 | 110.5 |
| C-H | CC(=O)C[C]=CC1CC1 + hydrogen atom ([H]) | 108.9 |
| C-H | CC(=O)CC=CC1[CH]C1 + hydrogen atom ([H]) | 108.6 |
| C-H | CC(=O)CC=[C]C1CC1 + hydrogen atom ([H]) | 107.4 |
| C-H | [CH2]C(=O)CC=CC1CC1 + hydrogen atom ([H]) | 96.1 |
| C-H | CC(=O)CC=C[C]1CC1 + hydrogen atom ([H]) | 95.1 |
| C-C | [CH2]C(C)=O + [CH]=CC1CC1 | 94.7 |
| C-C | methyl radical ([CH3]) + O=[C]CC=CC1CC1 | 84.6 |
| C-H | CC(=O)[CH]C=CC1CC1 + hydrogen atom ([H]) | 79.0 |
| C-C | acetyl radical (C[C]=O) + [CH2]C=CC1CC1 | 67.0 |

CC(=O)CC=CC1CO1

| bond | radicals formed | bond dissociation enthalpy (kcal/mol) |
| --- | --- | --- |
| C-H | CC(=O)CC=[C]C1CO1 + hydrogen atom ([H]) | 109.4 |
| C-H | CC(=O)C[C]=CC1CO1 + hydrogen atom ([H]) | 108.7 |
| C-C | [CH]=CCC(C)=O + [CH]1CO1 | 108.0 |
| C-H | CC(=O)CC=CC1[CH]O1 + hydrogen atom ([H]) | 103.3 |
| C-H | [CH2]C(=O)CC=CC1CO1 + hydrogen atom ([H]) | 97.0 |
| C-C | [CH2]C(C)=O + [CH]=CC1CO1 | 96.0 |
| C-H | CC(=O)CC=C[C]1CO1 + hydrogen atom ([H]) | 92.7 |
| C-C | methyl radical ([CH3]) + O=[C]CC=CC1CO1 | 84.9 |
| C-H | CC(=O)[CH]C=CC1CO1 + hydrogen atom ([H]) | 81.0 |
| C-C | acetyl radical (C[C]=O) + [CH2]C=CC1CO1 | 67.6 |

CC(=O)CC=CCCO

| bond | radicals formed | bond dissociation enthalpy (kcal/mol) |
| --- | --- | --- |
| C-H | CC(=O)C[C]=CCCO + hydrogen atom ([H]) | 108.7 |
| C-H | CC(=O)CC=[C]CCO + hydrogen atom ([H]) | 108.0 |
| O-H | CC(=O)CC=CCC[O] + hydrogen atom ([H]) | 107.4 |
| C-C | [CH]=CCC(C)=O + [CH2]CO | 103.8 |
| C-O | [CH2]CC=CCC(C)=O + hydroxyl radical ([OH]) | 97.1 |
| C-C | [CH2]C(C)=O + [CH]=CCCO | 96.8 |
| C-H | [CH2]C(=O)CC=CCCO + hydrogen atom ([H]) | 96.6 |
| C-H | CC(=O)CC=CC[CH]O + hydrogen atom ([H]) | 94.5 |
| C-H | CC(=O)CC=C[CH]CO + hydrogen atom ([H]) | 88.5 |
| C-C | methyl radical ([CH3]) + O=[C]CC=CCCO | 85.5 |
| C-H | CC(=O)[CH]C=CCCO + hydrogen atom ([H]) | 82.9 |
| C-C | [CH2]C=CCC(C)=O + [CH2]O | 74.7 |
| C-C | acetyl radical (C[C]=O) + [CH2]C=CCCO | 70.4 |

CC(=O)CC=CCO

| bond | radicals formed | bond dissociation enthalpy (kcal/mol) |
| --- | --- | --- |
| C-H | CC(=O)CC=[C]CO + hydrogen atom ([H]) | 107.6 |
| C-H | CC(=O)C[C]=CCO + hydrogen atom ([H]) | 107.4 |
| O-H | CC(=O)CC=CC[O] + hydrogen atom ([H]) | 106.3 |
| C-C | [CH]=CCC(C)=O + [CH2]O | 98.3 |
| C-H | [CH2]C(=O)CC=CCO + hydrogen atom ([H]) | 96.4 |
| C-C | [CH2]C(C)=O + [CH]=CCO | 95.7 |
| C-C | methyl radical ([CH3]) + O=[C]CC=CCO | 84.9 |
| C-H | CC(=O)[CH]C=CCO + hydrogen atom ([H]) | 81.0 |
| C-O | [CH2]C=CCC(C)=O + hydroxyl radical ([OH]) | 79.9 |
| C-H | CC(=O)CC=C[CH]O + hydrogen atom ([H]) | 77.5 |
| C-C | acetyl radical (C[C]=O) + [CH2]C=CCO | 69.1 |

CC(=O)CC=CF

| bond | radicals formed | bond dissociation enthalpy (kcal/mol) |
| --- | --- | --- |
| C-F | [CH]=CCC(C)=O + fluorine atom ([F]) | 124.5 |
| C-H | CC(=O)CC=[C]F + hydrogen atom ([H]) | 113.6 |
| C-H | CC(=O)C[C]=CF + hydrogen atom ([H]) | 113.2 |
| C-C | [CH2]C(C)=O + [CH]=CF | 98.9 |
| C-H | [CH2]C(=O)CC=CF + hydrogen atom ([H]) | 96.5 |
| C-C | methyl radical ([CH3]) + O=[C]CC=CF | 85.0 |
| C-H | CC(=O)[CH]C=CF + hydrogen atom ([H]) | 80.6 |
| C-C | acetyl radical (C[C]=O) + [CH2]C=CF | 68.9 |

CC(=O)CC=CO

| bond | radicals formed | bond dissociation enthalpy (kcal/mol) |
| --- | --- | --- |
| C-O | [CH]=CCC(C)=O + hydroxyl radical ([OH]) | 112.6 |
| C-H | CC(=O)C[C]=CO + hydrogen atom ([H]) | 111.3 |
| C-H | CC(=O)CC=[C]O + hydrogen atom ([H]) | 109.9 |
| C-C | [CH2]C(C)=O + [CH]=CO | 99.4 |
| C-H | [CH2]C(=O)CC=CO + hydrogen atom ([H]) | 96.2 |
| C-C | methyl radical ([CH3]) + O=[C]CC=CO | 86.9 |
| O-H | CC(=O)CC=C[O] + hydrogen atom ([H]) | 85.2 |
| C-H | CC(=O)[CH]C=CO + hydrogen atom ([H]) | 73.2 |
| C-C | acetyl radical (C[C]=O) + [CH2]C=CO | 70.4 |

CC(=O)CC=CS

| bond | radicals formed | bond dissociation enthalpy (kcal/mol) |
| --- | --- | --- |
| C-H | CC(=O)C[C]=CS + hydrogen atom ([H]) | 108.3 |
| C-H | CC(=O)CC=[C]S + hydrogen atom ([H]) | 105.6 |
| C-H | [CH2]C(=O)CC=CS + hydrogen atom ([H]) | 96.2 |
| C-C | [CH2]C(C)=O + [CH]=CS | 95.9 |
| C-S | [CH]=CCC(C)=O + sulfanyl radical ([SH]) | 87.6 |
| C-C | methyl radical ([CH3]) + O=[C]CC=CS | 85.3 |
| S-H | CC(=O)CC=C[S] + hydrogen atom ([H]) | 80.2 |
| C-H | CC(=O)[CH]C=CS + hydrogen atom ([H]) | 78.3 |
| C-C | acetyl radical (C[C]=O) + [CH2]C=CS | 66.8 |